Relaxed molecules, calculated positions (Å). Atoms in the order of the SMILES, hydrogens last

CP(C)c1cccc(Cc2ccco2)c1

atom,x (Å),y (Å),z (Å)
C1,0.059,2.418,2.257
P2,-0.542,3.184,0.698
C3,-2.348,2.927,0.932
C4,-0.165,1.844,-0.495
C5,0.574,2.164,-1.634
C6,0.891,1.184,-2.570
C7,0.472,-0.125,-2.376
C8,-0.270,-0.468,-1.246
C9,-0.689,-1.893,-1.004
C10,0.315,-2.623,-0.181
C11,1.521,-2.284,0.340
C12,1.995,-3.441,1.043
C13,1.040,-4.387,0.894
O14,0.004,-3.909,0.150
C15,-0.579,0.522,-0.318
H16,-0.344,1.418,2.415
H17,-0.234,3.052,3.094
H18,1.146,2.362,2.237
H19,-2.696,3.594,1.721
H20,-2.594,1.901,1.207
H21,-2.873,3.184,0.014
H22,0.898,3.185,-1.785
H23,1.463,1.443,-3.451
H24,0.719,-0.889,-3.102
H25,-1.655,-1.920,-0.495
H26,-0.822,-2.412,-1.956
H27,2.006,-1.330,0.233
H28,2.919,-3.547,1.583
H29,0.942,-5.401,1.236
H30,-1.150,0.244,0.561

Bonds of each atom but hydrogen, with their lengths:
C1: P2 1.838, H16 1.090, H17 1.090, H18 1.089
P2: C1 1.838, C3 1.839, C4 1.833
C3: P2 1.839, H19 1.090, H20 1.090, H21 1.088
C4: P2 1.833, C5 1.395, C15 1.397
C5: C4 1.395, C6 1.392, H22 1.082
C6: C5 1.392, C7 1.388, H23 1.082
C7: C6 1.388, C8 1.395, H24 1.082
C8: C7 1.395, C9 1.505, C15 1.392
C9: C8 1.505, C10 1.489, H25 1.092, H26 1.092
C10: C9 1.489, C11 1.357, O14 1.364
C11: C10 1.357, C12 1.434, H27 1.076
C12: C11 1.434, C13 1.352, H28 1.075
C13: C12 1.352, O14 1.362, H29 1.075
O14: C10 1.364, C13 1.362
C15: C4 1.397, C8 1.392, H30 1.084

COCCC(=O)OCP(C)C

atom,x (Å),y (Å),z (Å)
C1,-0.885,3.011,0.542
O2,-0.982,1.772,-0.121
C3,-2.234,1.159,0.097
C4,-2.170,-0.227,-0.504
C5,-1.168,-1.066,0.248
O6,-1.149,-1.180,1.448
O7,-0.311,-1.673,-0.586
C8,0.709,-2.492,0.026
P9,2.361,-1.684,0.167
C10,1.907,-0.121,1.008
C11,2.538,-1.065,-1.551
H12,-1.008,2.888,1.622
H13,0.102,3.413,0.337
H14,-1.643,3.712,0.180
H15,-3.031,1.745,-0.374
H16,-2.440,1.089,1.170
H17,-3.143,-0.711,-0.409
H18,-1.904,-0.176,-1.557
H19,0.375,-2.808,1.011
H20,0.809,-3.362,-0.619
H21,2.800,0.502,1.067
H22,1.127,0.429,0.480
H23,1.569,-0.333,2.021
H24,3.429,-0.443,-1.609
H25,2.669,-1.904,-2.234
H26,1.673,-0.479,-1.862

Bonds of each atom but hydrogen, with their lengths:
C1: O2 1.409, H12 1.094, H13 1.085, H14 1.094
O2: C1 1.409, C3 1.411
C3: O2 1.411, C4 1.512, H15 1.096, H16 1.095
C4: C3 1.512, C5 1.508, H17 1.091, H18 1.087
C5: C4 1.508, O6 1.206, O7 1.341
O6: C5 1.206
O7: C5 1.341, C8 1.444
C8: O7 1.444, P9 1.844, H19 1.087, H20 1.088
P9: C8 1.844, C10 1.832, C11 1.835
C10: P9 1.832, H21 1.090, H22 1.091, H23 1.089
C11: P9 1.835, H24 1.088, H25 1.090, H26 1.090

CC(=O)C[C@@H](O)/C=C\P(C)C

atom,x (Å),y (Å),z (Å)
C1,-1.641,0.227,3.583
C2,-1.812,-0.509,2.282
O3,-2.257,-1.639,2.244
C4,-1.401,0.229,1.028
C5,-1.391,-0.660,-0.212
O6,-2.685,-1.173,-0.479
C7,-0.980,0.122,-1.424
C8,0.276,0.356,-1.816
P9,1.754,-0.247,-0.946
C10,2.661,1.350,-0.827
C11,2.651,-0.968,-2.378
H12,-2.125,1.201,3.528
H13,-0.579,0.404,3.760
H14,-2.057,-0.355,4.399
H15,-0.411,0.664,1.189
H16,-2.094,1.064,0.883
H17,-0.686,-1.476,-0.039
H18,-2.910,-1.714,0.286
H19,-1.812,0.526,-1.992
H20,0.434,0.959,-2.709
H21,2.698,1.866,-1.788
H22,3.679,1.159,-0.487
H23,2.174,1.995,-0.098
H24,2.684,-0.278,-3.223
H25,2.158,-1.887,-2.689
H26,3.671,-1.211,-2.078

Bonds of each atom but hydrogen, with their lengths:
C1: C2 1.505, H12 1.089, H13 1.091, H14 1.085
C2: C1 1.505, O3 1.215, C4 1.512
O3: C2 1.215
C4: C2 1.512, C5 1.526, H15 1.093, H16 1.095
C5: C4 1.526, O6 1.417, C7 1.500, H17 1.092
O6: C5 1.417, H18 0.964
C7: C5 1.500, C8 1.336, H19 1.085
C8: C7 1.336, P9 1.818, H20 1.089
P9: C8 1.818, C10 1.840, C11 1.837
C10: P9 1.840, H21 1.091, H22 1.090, H23 1.088
C11: P9 1.837, H24 1.091, H25 1.088, H26 1.091

C5 [C@@H]: H17, O6, C7 clockwise seen from C4
C7=C8 Z: C5 and P9 on the same side